Computed positions (Å) and forces (eV/Å, ±0.009), distorted molecules. Atoms in the order of the SMILES, hydrogens last

## O=C(O)N(OC(F)(F)F)[N+](=O)[O-]

Energy above the relaxed shape: 0.758 eV

atom x y z Fx Fy Fz
O1 2.212 -0.573 0.607 -3.958 0.472 0.906
C2 1.053 -0.468 1.059 5.746 -1.211 1.224
O3 0.840 -0.597 2.379 -2.705 0.487 -1.106
N4 -0.029 -0.116 0.258 -1.136 -0.105 -1.747
O5 0.309 -0.294 -1.070 -0.514 0.729 0.130
C6 0.181 0.937 -1.734 4.699 -1.500 -1.535
F7 1.119 1.830 -1.317 -1.072 -1.045 -0.161
F8 -0.941 1.445 -1.696 -3.848 1.745 0.992
F9 0.436 0.615 -3.008 0.359 0.072 0.509
N10 -1.402 -0.730 0.508 0.078 1.930 0.213
O11 -2.098 -0.973 -0.430 0.756 -0.432 0.299
O12 -1.707 -0.575 1.678 -0.351 -0.854 0.077
H13 -0.173 -0.476 2.491 1.948 -0.292 0.196

## O=C/C=C\C=N\OC(F)(F)F

Energy above the relaxed shape: 5.394 eV

atom x y z Fx Fy Fz
O1 0.527 -2.832 0.952 -2.515 2.307 2.701
C2 1.212 -2.826 -0.009 1.582 -5.055 -1.618
C3 1.479 -1.889 -1.087 -11.913 4.752 13.976
C4 1.007 -0.681 -0.776 1.414 5.231 -7.200
C5 0.032 -0.126 0.053 -1.949 4.578 0.552
N6 -0.502 1.127 -0.038 3.940 -3.469 -3.180
O7 -1.269 1.592 0.954 -0.447 -4.186 -0.971
C8 -1.750 2.747 0.525 4.164 3.271 3.975
F9 -2.382 3.039 1.684 -2.632 1.317 -2.139
F10 -0.552 3.604 0.774 -2.311 -0.373 -2.276
F11 -2.220 2.898 -0.709 0.101 -0.095 2.799
H12 1.612 -3.875 -0.071 1.051 0.617 -1.223
H13 2.066 -2.152 -1.638 11.468 -4.387 -11.529
H14 1.289 0.192 -1.666 -0.545 -2.244 2.476
H15 -0.210 -0.681 0.835 -1.410 -2.265 3.657

## O=C[C@H](/C=C/c1ccco1)c1ccc(F)cc1

Energy above the relaxed shape: 2.663 eV

atom x y z Fx Fy Fz
O1 2.458 0.304 -2.461 -0.005 0.044 0.061
C2 1.541 0.585 -1.731 -0.060 -0.077 -0.168
C3 1.406 0.098 -0.302 -0.090 -0.118 -0.314
C4 0.226 -0.824 -0.162 3.956 4.382 8.071
C5 -0.475 -1.497 -0.874 0.925 -1.339 -14.367
C6 -1.488 -2.361 -1.030 -2.809 -2.022 1.956
C7 -2.196 -3.088 -1.940 0.273 0.171 -0.334
C8 -3.191 -3.802 -1.203 0.091 0.072 -0.047
C9 -3.013 -3.455 0.094 0.083 0.122 0.343
O10 -1.982 -2.578 0.222 -1.640 -1.258 0.658
C11 1.296 1.313 0.595 -0.025 -0.042 0.007
C12 2.441 1.859 1.173 -0.017 -0.013 -0.019
C13 2.370 3.002 1.960 0.016 0.010 0.013
C14 1.134 3.593 2.152 0.013 -0.017 -0.015
F15 1.056 4.696 2.914 -0.006 -0.003 -0.001
C16 -0.022 3.086 1.589 -0.001 0.026 0.012
C17 0.069 1.940 0.807 -0.055 -0.013 -0.019
H18 0.720 1.243 -2.070 0.013 0.005 0.001
H19 2.325 -0.440 -0.060 -0.070 -0.056 -0.006
H20 -0.144 -0.977 0.845 0.570 0.596 1.059
H21 -0.022 -1.336 -2.197 -1.194 -0.466 3.111
H22 -2.022 -3.108 -3.002 0.005 0.010 0.039
H23 -3.934 -4.479 -1.586 0.045 0.033 -0.020
H24 -3.511 -3.729 1.006 -0.041 -0.036 -0.022
H25 3.400 1.385 1.009 0.006 -0.006 -0.002
H26 3.248 3.431 2.420 -0.019 -0.010 -0.012
H27 -0.966 3.579 1.768 0.003 -0.005 -0.004
H28 -0.830 1.525 0.367 0.033 0.010 0.021

## O=C/C=C\C(=O)Cc1ccc(C(F)(F)F)cc1

Energy above the relaxed shape: 2.356 eV

atom x y z Fx Fy Fz
O1 -3.974 1.415 -3.975 -0.425 0.607 -0.818
C2 -3.488 0.769 -3.085 0.750 0.479 -0.546
C3 -2.036 0.635 -2.986 1.294 1.388 -3.102
C4 -1.321 0.018 -2.055 -2.304 0.471 -0.076
C5 -2.059 -0.560 -0.882 11.704 -4.325 -2.409
O6 -3.012 -0.245 -0.411 -9.328 3.262 3.643
C7 -1.108 -1.634 -0.131 1.447 3.205 -1.677
C8 0.098 -0.846 0.512 -3.040 -1.171 0.821
C9 1.360 -1.159 0.200 3.517 -0.602 -2.168
C10 2.495 -0.500 0.810 -3.065 -1.235 -1.187
C11 2.118 0.364 1.811 4.919 1.744 1.019
C12 3.303 1.097 2.559 -0.382 -0.110 -2.106
F13 3.167 2.452 2.437 -0.099 -1.059 0.883
F14 4.497 0.834 1.958 -0.723 -0.099 0.697
F15 3.386 0.720 3.834 0.019 0.641 -0.280
C16 0.868 0.722 2.197 -0.406 -5.286 -5.274
C17 -0.144 0.018 1.588 -2.653 0.163 -0.561
H18 -4.103 0.278 -2.399 -1.010 -0.942 1.344
H19 -1.513 1.090 -3.937 -0.981 -0.914 1.983
H20 -0.292 -0.055 -2.236 1.311 -0.437 0.462
H21 -1.731 -2.075 0.546 -1.309 -1.259 2.095
H22 -0.717 -2.348 -0.823 0.227 -0.483 -0.464
H23 1.529 -1.874 -0.664 -0.019 0.852 1.221
H24 3.462 -0.692 0.376 0.219 0.204 0.657
H25 0.667 1.257 2.943 -1.212 4.572 5.809
H26 -1.245 0.106 1.847 1.549 0.329 0.030

## CC(=O)N/C=C/F

Energy above the relaxed shape: 0.243 eV

atom x y z Fx Fy Fz
C1 0.952 -1.773 0.929 -0.983 1.798 0.363
C2 -0.017 -0.830 0.224 2.332 0.208 -0.278
O3 -1.049 -1.179 -0.282 -1.004 -0.081 0.018
N4 0.500 0.441 0.101 -3.087 0.863 -1.231
C5 -0.224 1.547 -0.477 1.340 -0.759 0.650
C6 -1.416 1.484 -1.035 -0.809 1.492 -0.759
F7 -1.934 2.671 -1.554 0.544 -1.246 0.579
H8 0.679 -1.736 1.970 0.139 -0.206 0.500
H9 1.973 -1.485 0.799 0.562 0.216 -0.014
H10 0.787 -2.721 0.549 -0.254 -1.899 -0.598
H11 1.379 0.669 0.434 1.630 0.124 0.809
H12 0.310 2.493 -0.450 -0.152 -0.252 0.016
H13 -2.055 0.644 -1.159 -0.258 -0.260 -0.054

## CP(C)CO/C=C\C(N)=O

Energy above the relaxed shape: 0.373 eV

atom x y z Fx Fy Fz
C1 -0.322 -1.911 1.259 0.015 -0.010 0.016
P2 1.468 -1.523 1.153 -0.004 0.007 -0.001
C3 1.713 -1.715 -0.655 -0.004 -0.036 0.023
C4 1.408 0.323 1.245 0.014 -0.006 -0.019
O5 0.527 0.959 0.310 0.003 0.001 -0.043
C6 -0.695 1.303 0.777 -0.048 0.018 0.033
C7 -1.725 1.654 -0.003 0.228 -0.057 -0.063
C8 -1.789 1.690 -1.481 -1.822 0.553 0.004
N9 -0.759 1.321 -2.211 5.794 -1.551 3.825
O10 -2.817 2.017 -2.050 -0.909 0.343 0.256
H11 -0.914 -1.357 0.532 -0.008 0.004 -0.009
H12 -0.692 -1.702 2.263 0.001 0.005 -0.007
H13 -0.449 -2.977 1.075 -0.005 -0.009 0.003
H14 1.653 -2.775 -0.901 0.002 0.019 -0.002
H15 0.960 -1.176 -1.229 -0.010 0.009 -0.007
H16 2.706 -1.365 -0.930 0.009 0.009 -0.009
H17 2.406 0.704 1.031 0.000 -0.004 0.000
H18 1.145 0.623 2.262 -0.002 0.003 0.003
H19 -0.794 1.301 1.857 0.002 -0.002 -0.008
H20 -2.639 1.949 0.487 -0.014 0.007 -0.041
H21 0.205 1.215 -1.684 -2.792 0.196 -1.556
H22 -0.687 1.451 -3.157 -0.452 0.502 -2.394

## C=CCc1ccc(-c2ccncc2)s1

Energy above the relaxed shape: 0.298 eV

atom x y z Fx Fy Fz
C1 -3.671 -2.696 -0.952 0.006 -0.007 -0.009
C2 -3.115 -2.223 0.162 -0.001 0.016 -0.011
C3 -3.141 -0.776 0.562 -0.014 -0.007 0.057
C4 -1.765 -0.197 0.712 0.285 0.173 0.208
C5 -1.207 0.387 1.815 1.202 0.636 0.474
C6 0.174 0.862 1.662 -3.802 -3.308 -5.167
C7 0.576 0.567 0.333 0.089 0.628 1.744
C8 1.880 0.885 -0.247 -0.046 -0.045 -0.136
C9 2.065 1.007 -1.624 0.045 -0.001 -0.037
C10 3.325 1.320 -2.116 -0.018 0.002 -0.008
N11 4.398 1.524 -1.347 0.021 -0.006 -0.009
C12 4.214 1.404 -0.029 -0.021 0.012 0.001
C13 3.000 1.087 0.562 0.033 0.001 0.003
S14 -0.647 -0.225 -0.595 0.220 0.176 0.268
H15 -4.191 -2.043 -1.641 0.004 -0.001 0.009
H16 -3.619 -3.746 -1.204 -0.006 0.012 0.003
H17 -2.590 -2.895 0.831 0.004 -0.006 0.005
H18 -3.715 -0.209 -0.173 0.004 0.006 -0.010
H19 -3.647 -0.664 1.523 0.014 0.000 -0.012
H20 -1.744 0.506 2.745 -0.120 -0.054 -0.012
H21 0.723 1.325 2.349 2.092 1.776 2.618
H22 1.238 0.876 -2.308 0.002 0.001 0.000
H23 3.479 1.418 -3.183 0.003 0.000 0.010
H24 5.090 1.564 0.587 0.001 -0.002 0.008
H25 2.935 0.982 1.635 0.000 -0.003 0.005

## CO[C@](C)(O)C=O

Energy above the relaxed shape: 0.683 eV

atom x y z Fx Fy Fz
C1 -1.469 0.813 1.138 2.016 0.843 0.125
O2 -0.095 0.378 1.091 -1.302 1.342 1.014
C3 0.311 0.055 -0.166 1.690 -3.200 0.118
C4 1.818 -0.114 -0.030 1.653 -1.610 -1.566
O5 0.085 0.941 -1.122 -1.757 1.941 -2.661
C6 -0.355 -1.325 -0.560 -0.713 1.076 -2.006
O7 -1.061 -1.390 -1.583 1.471 -0.247 2.428
H8 -1.665 0.863 2.166 -0.507 0.507 1.245
H9 -2.032 0.070 0.731 -1.947 -2.158 -1.145
H10 -1.687 1.720 0.583 0.426 0.268 0.211
H11 2.127 -0.904 0.699 -0.499 0.797 -0.298
H12 2.236 -0.510 -1.054 -0.699 0.996 1.763
H13 2.305 0.849 0.227 -0.467 -0.634 -0.220
H14 -0.596 0.636 -1.789 0.992 0.068 1.318
H15 -0.122 -2.164 0.123 -0.355 0.013 -0.328